# Geometry, computed (gas phase, Å, at the energy minimum)

25
C8H13NO3
C -0.523 -0.353 -1.548
C -0.019 2.020 2.667
H 2.121 -2.448 0.619
H -1.223 0.447 0.842
C 1.539 -1.440 -1.155
H 0.627 1.293 -1.281
O 0.212 -1.456 -0.930
C 0.279 1.872 1.214
H -0.189 -0.299 -2.583
C -2.976 0.081 -1.317
H 1.092 2.462 0.805
H -0.922 1.454 2.917
C 2.222 -2.576 -0.457
H -2.140 -1.823 -1.621
O 2.088 -0.605 -1.832
H 3.270 -2.592 -0.732
O 1.073 1.618 3.492
H -3.995 -0.275 -1.319
H -2.806 1.140 -1.182
H 1.347 0.750 3.190
N -0.241 0.905 -0.946
H 1.743 -3.516 -0.724
C -0.418 1.043 0.431
C -1.963 -0.765 -1.480
H -0.198 3.062 2.930

Structure: C=C[C@@H](N/C=C/CO)OC(C)=O

28
C11H14N2O
C -1.592 -0.812 2.429
H -1.517 2.941 -2.866
C -1.438 -1.087 1.124
C -0.853 2.443 -2.171
H 1.483 3.274 -0.088
H 2.893 -1.856 -2.542
C -0.051 0.440 -1.120
H 0.288 0.865 2.597
O 0.654 0.028 2.896
C -0.445 -0.747 3.392
N -0.018 3.230 -1.493
C -0.092 -1.056 -0.897
H -2.299 -1.107 0.467
H -1.610 0.479 -2.602
H 1.115 -2.844 -1.224
N -0.240 -1.414 0.509
H -0.982 -1.441 -1.406
H 0.564 -1.162 1.069
H -0.023 -1.736 3.577
H 1.522 0.836 0.308
C 0.828 1.256 -0.409
C -0.905 1.060 -2.022
H 2.100 -0.192 -2.419
C 0.806 2.625 -0.630
H -0.781 -0.349 4.350
C 1.101 -1.785 -1.455
H -2.592 -0.647 2.802
C 2.082 -1.245 -2.175

Structure: C=C[C@@H](N/C=C\CO)c1ccncc1

25
C8H13NO3
C -1.164 0.347 0.009
H 0.997 2.268 -4.663
O 0.881 -3.567 1.719
H -0.969 -2.205 0.512
H 1.284 3.383 -3.308
H -2.019 1.728 -1.289
O 0.026 1.773 -2.962
H -1.238 -2.568 2.927
C 0.159 1.803 -1.554
N -0.097 -0.285 0.633
C -1.140 -0.495 3.261
H -1.594 -0.548 4.239
H 1.757 -3.972 1.681
C -0.322 -1.603 1.167
C -1.096 1.288 -0.941
C -0.945 -1.599 2.545
H -2.131 0.057 0.401
O 2.042 -1.901 0.771
C 1.004 -2.339 1.190
H 0.803 -0.201 0.185
H -0.847 0.473 2.881
H 2.067 1.788 -3.328
C 1.155 2.333 -3.590
H 0.354 2.835 -1.233
H 1.032 1.208 -1.255

Structure: C=C[C@@H](N/C=C\COC)C(=O)O

34
C11H21NO
C 0.113 2.206 0.340
H -0.450 -2.568 1.052
H -0.641 2.294 -0.443
H -2.320 2.416 1.478
C -1.553 2.115 2.190
H 0.457 -0.305 -0.534
H 1.203 0.131 -3.840
H -3.021 0.449 0.703
H -1.175 3.017 2.672
O 0.981 -1.238 -2.371
C 1.684 -2.264 -1.671
H -3.207 -0.294 -1.574
H 0.366 3.210 0.683
H -1.108 -0.595 1.931
H -1.430 -0.802 -1.599
H 1.014 1.770 -0.092
C -2.148 0.046 0.204
H 1.996 -3.036 -2.381
C 1.795 -0.637 -3.351
H 2.683 -0.180 -2.903
H 2.119 -1.370 -4.096
H -2.021 1.497 2.960
H 0.353 0.636 3.407
C -2.261 -0.370 -1.058
C -0.882 -0.019 1.025
H 1.096 2.143 2.866
H 0.736 -3.923 -0.536
C -0.402 1.372 1.513
C 0.719 1.176 2.532
C 0.154 -2.096 0.287
H 1.542 0.610 2.101
C 0.817 -2.849 -0.605
H 2.594 -1.823 -1.241
N 0.197 -0.717 0.351

Structure: C=C[C@@H](N/C=C\COC)C(C)(C)C